Electron affinities of radicals (calculated, isolated molecules, 298.15 K, ±0.03 eV)

| radical | anion | electron affinity (eV) |
| --- | --- | --- |
| CC#CC(C[S])N=O | CC#CC(C[S-])N=O | 2.389 |
| [CH2]C(=O)Oc1ccnc(C=O)c1 | [CH2-]C(=O)Oc1ccnc(C=O)c1 | 2.695 |
| COC(=O)N1CCC([N+](=O)[O-])[CH]C1=O | COC(=O)N1CCC([N+](=O)[O-])[CH-]C1=O | 2.707 |
| [CH2]S(=O)(=O)c1oc(C#N)cc1Cc1ccccc1 | [CH2-]S(=O)(=O)c1oc(C#N)cc1Cc1ccccc1 | 2.974 |
| [C]#CCC(C)c1cncc(SC2CC(C)(C)CC2C)c1C#C | [C-]#CCC(C)c1cncc(SC2CC(C)(C)CC2C)c1C#C | 3.143 |
| [O]B(O)C=CC[SiH3] | [O-]B(O)C=CC[SiH3] | 3.274 |
| [C]#Cc1c(SC2CC(C)(C)CC2C)cncc1C(C)CC#C | [C-]#Cc1c(SC2CC(C)(C)CC2C)cncc1C(C)CC#C | 3.896 |